**Computed isomers of C11H20N4O2S (gas phase, 298.15 K, ±0.3 kcal/mol)**

isomer: enthalpy above the lowest of these (kcal/mol)
CC(=O)N[C@@H]1CCC[C@H]1NC(=O)N[C@@H]1CSCN1: 0.0
CC(=O)N[C@@H]1CCC[C@H]1NC(=O)N[C@H]1CSCN1: 1.4
CC(=O)N[C@@H]1CCC[C@@H]1NC(=O)N[C@H]1CSCN1: 3.2
CC(=O)N[C@@H]1CCC[C@@H]1NC(=O)N[C@@H]1CSCN1: 3.5